# Geometry and vibrations of O=[N+]([O-])c1ccc([C@H]2C=C[C@@H](CF)C=C2)cc1, C13H12FNO2, calculated (gas phase, Å, at the energy minimum)

Harmonic vibrations (cm^-1): 25, 46, 52, 61, 101, 108, 171, 195, 231, 287, 304, 330, 352, 418, 443, 445, 525, 541, 567, 582, 591, 640, 708, 716, 744, 752, 773, 849, 853, 868, 877, 885, 921, 941, 956, 984, 996, 998, 1006, 1020, 1036, 1062, 1112, 1122, 1133, 1136, 1188, 1201, 1217, 1224, 1263, 1268, 1299, 1341, 1350, 1353, 1380, 1386, 1413, 1416, 1444, 1453, 1516, 1533, 1583, 1646, 1655, 1690, 1736, 2985, 3011, 3055, 3111, 3152, 3152, 3173, 3175, 3182, 3194, 3233, 3234
Zero-point energy: 142.5 kcal/mol
Entropy at 298.15 K (vibrations below 60 cm^-1 counted as 60): 506.1 J/(mol K)
Rotational constants (GHz): 1.095, 0.233, 0.207

29
O=[N+]([O-])c1ccc([C@H]2C=C[C@@H](CF)C=C2)cc1
N -3.46 -2.25 2.43
C -2.63 -1.52 1.46
C 0.93 -0.26 -1.82
H 3.36 1.83 -1.64
C -1.08 -0.15 -0.36
C -0.21 0.60 -1.35
C -1.30 -1.27 1.77
H 1.82 3.14 -0.12
H 3.93 1.87 0.72
C 2.21 0.04 -1.63
H 2.98 -0.64 -1.98
O -2.93 -2.60 3.47
C 1.56 2.20 -0.57
H 4.40 0.33 -0.03
C 0.27 1.90 -0.76
H -0.84 0.83 -2.22
C -0.53 -0.58 0.85
O -4.63 -2.47 2.13
C -2.41 -0.43 -0.64
H 0.51 -0.36 1.07
F 2.82 0.28 1.21
H -0.90 -1.60 2.71
H 0.66 -1.19 -2.31
C -3.20 -1.12 0.27
H -2.84 -0.10 -1.58
H -0.49 2.60 -0.44
C 3.56 0.96 0.25
C 2.69 1.29 -0.95
H -4.24 -1.34 0.07